# Electron affinities of radicals (calculated, isolated molecules, 298.15 K, from a machine-learned potential, ±0.6 kcal/mol)

radical: anion, electron affinity (kcal/mol)
- O=C([CH]C(F)(F)F)Nc1cccc(C2CC2)c1: O=C([CH-]C(F)(F)F)Nc1cccc(C2CC2)c1, 65.2
- O=C(CC(F)(F)F)[N]c1cccc(C2CC2)c1: O=C(CC(F)(F)F)[N-]c1cccc(C2CC2)c1, 73.3
- O=C([CH]C(F)(F)F)Nc1cccc(CO)c1: O=C([CH-]C(F)(F)F)Nc1cccc(CO)c1, 66.2
- O=C(CC(F)(F)F)[N]c1cccc(CO)c1: O=C(CC(F)(F)F)[N-]c1cccc(CO)c1, 73.9
- [O]Cc1cccc(NC(=O)CC(F)(F)F)c1: O=C(CC(F)(F)F)Nc1cccc(C[O-])c1, 56.0
- O=C([CH]C(F)(F)F)Nc1cccc(Cl)c1: O=C([CH-]C(F)(F)F)Nc1cccc(Cl)c1, 67.9
- O=C(CC(F)(F)F)[N]c1cccc(Cl)c1: O=C(CC(F)(F)F)[N-]c1cccc(Cl)c1, 79.2
- O=C([CH]C(F)(F)F)Nc1cccc(O)c1: O=C([CH-]C(F)(F)F)Nc1cccc(O)c1, 66.7
- O=C(CC(F)(F)F)[N]c1cccc(O)c1: O=C(CC(F)(F)F)[N-]c1cccc(O)c1, 72.6
- [O]c1cccc(NC(=O)CC(F)(F)F)c1: O=C(CC(F)(F)F)Nc1cccc([O-])c1, 64.4
- O=C([CH]C(F)(F)F)Nc1cccc(S)c1: O=C([CH-]C(F)(F)F)Nc1cccc(S)c1, 68.3
- O=C(CC(F)(F)F)[N]c1cccc(S)c1: O=C(CC(F)(F)F)[N-]c1cccc(S)c1, 74.4
- O=C(CC(F)(F)F)Nc1cccc([S])c1: O=C(CC(F)(F)F)Nc1cccc([S-])c1, 60.9
- O=C([CH]C(F)(F)F)Nc1cccc([N+](=O)[O-])c1: O=C([CH-]C(F)(F)F)Nc1cccc([N+](=O)[O-])c1, 72.5
- O=C(CC(F)(F)F)[N]c1cccc([N+](=O)[O-])c1: O=C(CC(F)(F)F)[N-]c1cccc([N+](=O)[O-])c1, 84.4
- O=C([CH]C(F)(F)F)Nc1ccccc1: O=C([CH-]C(F)(F)F)Nc1ccccc1, 65.3
- O=C(CC(F)(F)F)[N]c1ccccc1: O=C(CC(F)(F)F)[N-]c1ccccc1, 70.3
- O=C([CH]C1CC1)Nc1cccc(Br)c1: O=C([CH-]C1CC1)Nc1cccc(Br)c1, 43.8
- O=C(CC1CC1)[N]c1cccc(Br)c1: O=C(CC1CC1)[N-]c1cccc(Br)c1, 69.2
- O=C([CH]C1CC1)Nc1cccc(C2CC2)c1: O=C([CH-]C1CC1)Nc1cccc(C2CC2)c1, 38.9
- O=C(CC1CC1)[N]c1cccc(C2CC2)c1: O=C(CC1CC1)[N-]c1cccc(C2CC2)c1, 62.9
- O=C([CH]C1CC1)Nc1cccc(CO)c1: O=C([CH-]C1CC1)Nc1cccc(CO)c1, 41.3
- O=C(CC1CC1)[N]c1cccc(CO)c1: O=C(CC1CC1)[N-]c1cccc(CO)c1, 65.9
- [O]Cc1cccc(NC(=O)CC2CC2)c1: O=C(CC1CC1)Nc1cccc(C[O-])c1, 53.3
- O=C([CH]C1CC1)Nc1cccc(F)c1: O=C([CH-]C1CC1)Nc1cccc(F)c1, 42.5
- O=C(CC1CC1)[N]c1cccc(F)c1: O=C(CC1CC1)[N-]c1cccc(F)c1, 67.4
- O=C([CH]CO)Nc1cccc(-c2ccccc2)c1: O=C([CH-]CO)Nc1cccc(-c2ccccc2)c1, 50.9
- O=C(CCO)[N]c1cccc(-c2ccccc2)c1: O=C(CCO)[N-]c1cccc(-c2ccccc2)c1, 71.4